Calculated tautomers (gas phase, 298.15 K, ±0.4 kcal/mol)

tautomer A	tautomer B	ΔH (A to B) (kcal/mol)	ΔG (A to B) (kcal/mol)
C=CCN=CCC(N)=O	C=CCN=CC=C(N)O	6.4	7.3
C=CCN=CCC(N)=O	C=CCNC=CC(=N)O	11.2	11.3
C=CCN=CCC(N)=O	C=CCNC=CC(N)=O	-3.6	-3.7
C=CCN=CCC(N)=O	C=CCN=CCC(=N)O	11.9	12.3
CC(=O)CC=NCC#N	C=C(O)CC=NCC#N	11.5	12.6
CC(=O)CC=NCC#N	C=C(O)C=CNCC#N	10.6	11.8
CC(=O)CC=NCC#N	CC(O)=CC=NCC#N	-3.1	-1.6
CC(=O)CC=NCC#N	CC(=O)C=CNCC#N	-5.6	-5.1
CC(=O)CC=NCCO	C=C(O)CC=NCCO	9.5	10.8
CC(=O)CC=NCCO	CC(O)=CC=NCCO	-2.6	-1.5
CC(=O)CC=NCCO	CC(=O)C=CNCCO	-6.5	-6.3
CC(=O)CC=NCCO	C=C(O)C=CNCCO	11.2	12.1
CC(=O)CC=NCCl	C=C(O)C=CNCCl	7.1	8.4
CC(=O)CC=NCCl	C=C(O)CC=NCCl	10.5	11.7
CC(=O)CC=NCCl	CC(O)=CC=NCCl	-4.0	-2.5
CC(=O)CC=NCCl	CC(=O)C=CNCCl	-9.8	-8.9
CC(=O)CC=NCF	CC(=O)C=CNCF	-3.3	-3.1
CC(=O)CC=NCF	CC(O)=CC=NCF	-1.5	-0.2
CC(=O)CC=NCF	C=C(O)C=CNCF	9.3	10.3
CC(=O)CC=NCF	C=C(O)CC=NCF	10.4	11.7
CC(=O)CC=NCN	CC(=O)C=CNCN	-7.9	-7.6
CC(=O)CC=NCN	C=C(O)C=CNCN	11.1	12.1
CC(=O)CC=NCN	CC(O)=CC=NCN	-3.6	-2.1
CC(=O)CC=NCN	C=C(O)CC=NCN	9.8	10.9
CC(=O)CC=NCO	CC(O)=CC=NCO	-3.3	-1.8
CC(=O)CC=NCO	C=C(O)CC=NCO	10.3	11.4
CC(=O)CC=NCO	CC(=O)C=CNCO	-4.1	-3.6
CC(=O)CC=NCO	C=C(O)C=CNCO	8.4	9.7
CC(=O)CN=CCBr	CC(O)=CN=CCBr	0.5	1.1
CC(=O)CN=CCBr	C=C(O)CN=CCBr	10.3	10.8